Bond lengths and angles, computed (isolated molecules, atoms numbered as in the SMILES, hydrogens last):

O/N=C/n1cnnc1

| bond | length (Å) |
| --- | --- |
| O1-N2 | 1.395 |
| N2=C3 | 1.270 |
| C3-N4 | 1.393 |
| N4:C5 | 1.371 |
| C5:N6 | 1.301 |
| N6:N7 | 1.389 |
| N7:C8 | 1.300 |
| C8:N4 | 1.370 |

| angle | value (degrees) |
| --- | --- |
| O1-N2-C3 | 109.7 |
| N2-C3-N4 | 119.6 |
| C3-N4-C5 | 129.3 |
| C3-N4-C8 | 126.6 |
| C5-N4-C8 | 104.0 |
| N4-C5-N6 | 110.5 |
| C5-N6-N7 | 107.5 |
| N6-N7-C8 | 107.0 |
| N7-C8-N4 | 110.9 |

O/N=C\n1cnnc1

| bond | length (Å) |
| --- | --- |
| O1-N2 | 1.394 |
| N2=C3 | 1.273 |
| C3-N4 | 1.394 |
| N4:C5 | 1.376 |
| C5:N6 | 1.296 |
| N6:N7 | 1.390 |
| N7:C8 | 1.299 |
| C8:N4 | 1.381 |

| angle | value (degrees) |
| --- | --- |
| O1-N2-C3 | 112.5 |
| N2-C3-N4 | 129.4 |
| C3-N4-C5 | 123.3 |
| C3-N4-C8 | 133.3 |
| C5-N4-C8 | 103.4 |
| N4-C5-N6 | 111.3 |
| C5-N6-N7 | 107.0 |
| N6-N7-C8 | 107.7 |
| N7-C8-N4 | 110.6 |

OC[C@H]1CC[C@@H](F)C1

| bond | length (Å) |
| --- | --- |
| O1-C2 | 1.415 |
| C2-C3 | 1.524 |
| C3-C4 | 1.548 |
| C4-C5 | 1.533 |
| C5-C6 | 1.513 |
| C6-F7 | 1.409 |
| C6-C8 | 1.514 |
| C8-C3 | 1.549 |

| angle | value (degrees) |
| --- | --- |
| O1-C2-C3 | 114.1 |
| C2-C3-C4 | 112.7 |
| C2-C3-C8 | 112.9 |
| C4-C3-C8 | 105.4 |
| C3-C4-C5 | 105.7 |
| C4-C5-C6 | 103.6 |
| C5-C6-F7 | 108.5 |
| C5-C6-C8 | 104.2 |
| F7-C6-C8 | 108.2 |
| C6-C8-C3 | 105.6 |

N#C[C@H](S)CCCO

| bond | length (Å) |
| --- | --- |
| N1#C2 | 1.157 |
| C2-C3 | 1.463 |
| C3-S4 | 1.818 |
| C3-C5 | 1.534 |
| C5-C6 | 1.526 |
| C6-C7 | 1.519 |
| C7-O8 | 1.422 |

| angle | value (degrees) |
| --- | --- |
| N1-C2-C3 | 176.9 |
| C2-C3-S4 | 111.0 |
| C2-C3-C5 | 111.0 |
| S4-C3-C5 | 112.7 |
| C3-C5-C6 | 114.9 |
| C5-C6-C7 | 114.8 |
| C6-C7-O8 | 113.2 |